## Electron affinities of radicals (calculated, gas phase, 298.15 K, ±2 kJ/mol)

{"radical": "C[C](CCF)S(C)(=O)=O", "anion": "C[C-](CCF)S(C)(=O)=O", "electron_affinity_kj_per_mol": 191}
{"radical": "O=C(O)[C](CO)NC(=O)c1ccccc1", "anion": "O=C(N[C-](CO)C(=O)O)c1ccccc1", "electron_affinity_kj_per_mol": 206}
{"radical": "CCC1=Cc2ccccc2[N]1", "anion": "CCc1cc2ccccc2[n-]1", "electron_affinity_kj_per_mol": 232}
{"radical": "[CH2]S(=O)(=O)C(C)CCF", "anion": "[CH2-]S(=O)(=O)C(C)CCF", "electron_affinity_kj_per_mol": 237}
{"radical": "COC(O)C[S]", "anion": "COC(O)C[S-]", "electron_affinity_kj_per_mol": 238}
{"radical": "N#C[C]1COC1=O", "anion": "N#C[C-]1COC1=O", "electron_affinity_kj_per_mol": 296}
{"radical": "O=C([N]C(CO)C(=O)O)c1ccccc1", "anion": "O=C([N-]C(CO)C(=O)O)c1ccccc1", "electron_affinity_kj_per_mol": 383}
{"radical": "[O]C(=O)C(CO)NC(=O)c1ccccc1", "anion": "O=C(NC(CO)C(=O)[O-])c1ccccc1", "electron_affinity_kj_per_mol": 423}